# Conformers (computed, gas phase, atoms numbered as in the SMILES, hydrogens last, ±0.1 kcal/mol)

## CO[C@@]1([C@@H](O)c2ccccc2)CCC[C@@H](CCO)C1

conformer: shape | energy above the lowest (kcal/mol)
1: C1-O2-C3-C4 -75°; O2-C3-C4-O5 73°; C3-C4-O5-H24 178°; C3-C4-C6-C7 -84°; C14-C15-C16-C17 179°; O2 on C3 axial; C4 on C3 equatorial; C16 on C15 axial; hydrogen bond O18-H···O2 1.84 Å | 0.00
2: C1-O2-C3-C4 -169°; O2-C3-C4-O5 -51°; C3-C4-O5-H24 43°; C3-C4-C6-C7 -71°; C14-C15-C16-C17 -168°; O2 on C3 equatorial; C4 on C3 axial; C16 on C15 equatorial; hydrogen bond O5-H···O2 2.05 Å | 0.72
3: C1-O2-C3-C4 82°; O2-C3-C4-O5 -73°; C3-C4-O5-H24 176°; C3-C4-C6-C7 102°; C14-C15-C16-C17 -59°; O2 on C3 equatorial; C4 on C3 axial; C16 on C15 equatorial | 1.13
4: C1-O2-C3-C4 82°; O2-C3-C4-O5 -72°; C3-C4-O5-H24 172°; C3-C4-C6-C7 103°; C14-C15-C16-C17 -61°; O2 on C3 equatorial; C4 on C3 axial; C16 on C15 equatorial | 1.82
5: C1-O2-C3-C4 169°; O2-C3-C4-O5 57°; C3-C4-O5-H24 -46°; C3-C4-C6-C7 92°; C14-C15-C16-C17 -173°; O2 on C3 equatorial; C4 on C3 axial; C16 on C15 equatorial; hydrogen bond O5-H···O2 2.05 Å | 2.17

## CO[C@@]1([C@H](O)c2ccccc2)CCC[C@@H](CCO)C1

1: C1-O2-C3-C4 167°; O2-C3-C4-O5 54°; C3-C4-O5-H24 -43°; C3-C4-C6-C7 -102°; C14-C15-C16-C17 -161°; O2 on C3 equatorial; C4 on C3 axial; C16 on C15 equatorial; hydrogen bond O5-H···O2 2.08 Å | 0.00
2: C1-O2-C3-C4 -80°; O2-C3-C4-O5 70°; C3-C4-O5-H24 -174°; C3-C4-C6-C7 76°; C14-C15-C16-C17 176°; O2 on C3 axial; C4 on C3 equatorial; C16 on C15 axial | 2.41
3: C1-O2-C3-C4 -66°; O2-C3-C4-O5 -52°; C3-C4-O5-H24 33°; C3-C4-C6-C7 96°; C14-C15-C16-C17 -67°; hydrogen bond O5-H···O2 2.11 Å | 4.53
4: C1-O2-C3-C4 59°; O2-C3-C4-O5 -79°; C3-C4-O5-H24 -179°; C3-C4-C6-C7 -96°; C14-C15-C16-C17 -69°; O2 on C3 axial; C4 on C3 equatorial; C16 on C15 axial | 4.61

## CO[C@@]1([C@@H](O)c2ccncn2)SCC[C@@]1(NN)[N+](=O)[O-]

1: C1-O2-C3-C4 -57°; O2-C3-C4-O5 177°; C3-C4-O5-H25 -39°; C3-C4-C6-C7 -118°; C14-C15-N16-N17 67°; hydrogen bond N16-H···O5 2.22 Å | 0.00
2: C1-O2-C3-C4 51°; O2-C3-C4-O5 -70°; C3-C4-O5-H25 107°; C3-C4-C6-C7 79°; C14-C15-N16-N17 52°; hydrogen bond O5-H···N11 1.98 Å; hydrogen bond N16-H···O5 2.05 Å | 3.64
3: C1-O2-C3-C4 -69°; O2-C3-C4-O5 175°; C3-C4-O5-H25 125°; C3-C4-C6-C7 60°; C14-C15-N16-N17 44°; hydrogen bond O5-H···N11 1.87 Å; hydrogen bond N16-H···O5 2.10 Å | 5.32
4: C1-O2-C3-C4 34°; O2-C3-C4-O5 55°; C3-C4-O5-H25 -178°; C3-C4-C6-C7 -82°; C14-C15-N16-N17 62°; hydrogen bond N16-H···N11 2.06 Å | 6.47
5: C1-O2-C3-C4 57°; O2-C3-C4-O5 40°; C3-C4-O5-H25 -16°; C3-C4-C6-C7 -101°; C14-C15-N16-N17 -39°; hydrogen bond O5-H···O2 1.98 Å; hydrogen bond N16-H···N11 1.98 Å | 7.75

## CO[C@@]1([C@H](O)c2ccncn2)SCC[C@@]1(NN)[N+](=O)[O-]

1: C1-O2-C3-C4 -76°; O2-C3-C4-O5 68°; C3-C4-O5-H25 72°; C3-C4-C6-C7 80°; C14-C15-N16-N17 61°; hydrogen bond N16-H···N11 2.07 Å | 0.00
2: C1-O2-C3-C4 -56°; O2-C3-C4-O5 -42°; C3-C4-O5-H25 -112°; C3-C4-C6-C7 -71°; C14-C15-N16-N17 56°; hydrogen bond O5-H···N11 1.94 Å | 0.83
3: C1-O2-C3-C4 -132°; O2-C3-C4-O5 -174°; C3-C4-O5-H25 -104°; C3-C4-C6-C7 -75°; C14-C15-N16-N17 -50°; hydrogen bond O5-H···N11 1.95 Å; hydrogen bond N16-H···O5 2.25 Å | 1.25
4: C1-O2-C3-C4 -107°; O2-C3-C4-O5 175°; C3-C4-O5-H25 -76°; C3-C4-C6-C7 -93°; C14-C15-N16-N17 172°; hydrogen bond N17-H···O5 2.00 Å; hydrogen bond N17-H···O20 2.17 Å | 2.64
5: C1-O2-C3-C4 -107°; O2-C3-C4-O5 174°; C3-C4-O5-H25 -85°; C3-C4-C6-C7 -89°; C14-C15-N16-N17 37°; hydrogen bond O5-H···N11 2.14 Å; hydrogen bond N16-H···O5 1.98 Å | 2.96